**Tautomeric equilibria, calculated (isolated molecules, 298.15 K, from a machine-learned potential, ±1.5 kJ/mol)**

{"tautomer_a": "CC(O)C(O)C(N)=O", "tautomer_b": "C=C(O)C(O)C(N)O", "delta_h_a_to_b_kj_per_mol": 108.3, "delta_g_a_to_b_kj_per_mol": 109.2, "b_at_equilibrium": "<1"}
{"tautomer_a": "CC(O)C(O)C(N)=O", "tautomer_b": "CC(=O)C(O)C(N)O", "delta_h_a_to_b_kj_per_mol": 52.4, "delta_g_a_to_b_kj_per_mol": 51.4, "b_at_equilibrium": "<1"}
{"tautomer_a": "CC(O)C(O)C(N)=O", "tautomer_b": "CC(O)C(O)C(=N)O", "delta_h_a_to_b_kj_per_mol": 57.8, "delta_g_a_to_b_kj_per_mol": 58.5, "b_at_equilibrium": "<1"}
{"tautomer_a": "CC(O)C(O)C(N)=O", "tautomer_b": "CC(O)C(=O)C(N)O", "delta_h_a_to_b_kj_per_mol": 68.4, "delta_g_a_to_b_kj_per_mol": 66.3, "b_at_equilibrium": "<1"}
{"tautomer_a": "CCCOC(C)=S", "tautomer_b": "C=C(S)OCCC", "delta_h_a_to_b_kj_per_mol": 62.5, "delta_g_a_to_b_kj_per_mol": 62.8, "b_at_equilibrium": "<1"}
{"tautomer_a": "COC(O)CC(C)=O", "tautomer_b": "C=C(O)CC(O)OC", "delta_h_a_to_b_kj_per_mol": 45.3, "delta_g_a_to_b_kj_per_mol": 47.4, "b_at_equilibrium": "<1"}
{"tautomer_a": "COC(O)CC(C)=O", "tautomer_b": "COC(O)C=C(C)O", "delta_h_a_to_b_kj_per_mol": 39.1, "delta_g_a_to_b_kj_per_mol": 39.3, "b_at_equilibrium": "<1"}
{"tautomer_a": "NCc1cnc(S)nc1", "tautomer_b": "NCc1cnc(=S)[nH]c1", "delta_h_a_to_b_kj_per_mol": 27.8, "delta_g_a_to_b_kj_per_mol": 28.5, "b_at_equilibrium": "<1"}
{"tautomer_a": "NC(=O)O", "tautomer_b": "N=C(O)O", "delta_h_a_to_b_kj_per_mol": 76.9, "delta_g_a_to_b_kj_per_mol": 78.1, "b_at_equilibrium": "<1"}
{"tautomer_a": "CCc1cnn[nH]1", "tautomer_b": "CCc1cn[nH]n1", "delta_h_a_to_b_kj_per_mol": -16.3, "delta_g_a_to_b_kj_per_mol": -16.0, "b_at_equilibrium": ">99"}
{"tautomer_a": "CCc1cnn[nH]1", "tautomer_b": "CCc1c[nH]nn1", "delta_h_a_to_b_kj_per_mol": -2.0, "delta_g_a_to_b_kj_per_mol": -1.8, "b_at_equilibrium": 67}
{"tautomer_a": "CCC(=O)N(C)CBr", "tautomer_b": "CC=C(O)N(C)CBr", "delta_h_a_to_b_kj_per_mol": 89.4, "delta_g_a_to_b_kj_per_mol": 89.6, "b_at_equilibrium": "<1"}
{"tautomer_a": "CC(C)c1nc(N)cs1", "tautomer_b": "CC(C)C1=NC(=N)CS1", "delta_h_a_to_b_kj_per_mol": 31.4, "delta_g_a_to_b_kj_per_mol": 30.0, "b_at_equilibrium": "<1"}
{"tautomer_a": "CC(C)c1nc(N)cs1", "tautomer_b": "CC(C)=C1NC(=N)CS1", "delta_h_a_to_b_kj_per_mol": 56.8, "delta_g_a_to_b_kj_per_mol": 49.8, "b_at_equilibrium": "<1"}
{"tautomer_a": "CC(C)c1nc(N)cs1", "tautomer_b": "CC(C)=C1N=C(N)CS1", "delta_h_a_to_b_kj_per_mol": 30.6, "delta_g_a_to_b_kj_per_mol": 27.1, "b_at_equilibrium": "<1"}
{"tautomer_a": "CC(C)c1nc(N)cs1", "tautomer_b": "CC(C)=C1NC(N)=CS1", "delta_h_a_to_b_kj_per_mol": 93.6, "delta_g_a_to_b_kj_per_mol": 88.5, "b_at_equilibrium": "<1"}